**Calculated acidities (gas phase, 298.15 K, machine-learned potential, ±2 kJ/mol)**

N#CC(O)(CCO)Cc1cccs1:

ion formed: atom | deprotonation enthalpy (kJ/mol)
N#CC([O-])(CCO)Cc1cccs1: O | 1417

O=P(O)(O)OC=CCO:

O=P([O-])(O)OC=CCO: O | 1345

N#CCC(N)Cc1ccccc1:

N#C[CH-]C(N)Cc1ccccc1: C | 1535
N#CCC([NH-])Cc1ccccc1: N | 1580

COC(=O)C1CCC(C2CC2)C1:

COC(=O)[C-]1CCC(C2CC2)C1: C | 1553

Nc1ccc(COC=O)cc1:

[NH-]c1ccc(COC=O)cc1: N | 1504